Conformers of CP(C)c1cnc(Cl)c([C@@H](F)OC(F)(F)F)c1, computed (gas phase, atoms numbered as in the SMILES, hydrogens last, ±0.4 kJ/mol):

conformer: shape, ΔE (kJ/mol)
1: C1-P2-C4-C5 11°; C7-C9-C10-F11 163°; C9-C10-O12-C13 159°; C10-O12-C13-F14 -59°, 0.0
2: C1-P2-C4-C5 14°; C7-C9-C10-F11 160°; C9-C10-O12-C13 157°; C10-O12-C13-F14 56°, 0.1
3: C1-P2-C4-C5 -115°; C7-C9-C10-F11 160°; C9-C10-O12-C13 158°; C10-O12-C13-F14 -63°, 0.4
4: C1-P2-C4-C5 -51°; C7-C9-C10-F11 163°; C9-C10-O12-C13 159°; C10-O12-C13-F14 63°, 1.1